# Geometry, calculated (gas phase, Å, at the energy minimum)

29
C11H14O2S2
H 2.5418 1.1184 0.7162
H -1.7145 -2.8605 -2.3374
O 1.5015 2.9025 0.5394
H 3.4555 2.5581 0.1920
C -1.9944 -0.1733 1.4572
S -1.6598 2.2777 -0.3525
H 0.5770 -2.9619 -3.5683
C 0.4530 2.6413 1.3303
C 0.8679 -1.6596 -0.5273
H -0.5147 4.2523 0.3013
H -1.4472 3.5607 1.6659
H 0.9130 -4.2063 -2.3729
C -0.7791 3.3441 0.8382
C -1.8998 -1.6289 -0.5983
H -2.7712 -0.7871 1.9185
H 0.6738 -0.4203 1.2226
C -1.1845 -2.3280 -1.5578
H 2.0293 -2.8586 -2.5714
H -1.3310 0.1973 2.2344
C 0.9768 -3.1356 -2.5702
H 1.9503 -1.6653 -0.4942
C -1.2373 -0.9369 0.4173
C 0.1526 -0.9575 0.4408
S -2.9586 1.2362 0.7974
O 0.4977 1.9055 2.2852
H -2.9815 -1.6075 -0.6401
C 0.2131 -2.3555 -1.5378
H 2.9744 2.3648 1.9029
C 2.6960 2.1839 0.8684

Structure: COC(=O)CSSCc1ccc(C)cc1

26
C10H11FO2S2
H 2.9586 -0.8417 -1.9839
S 1.1448 -2.6630 -0.6498
H -0.4044 -1.2371 -1.8149
C -2.3261 -0.0858 2.3815
H 1.6783 3.9342 -0.3469
F -2.9019 0.5008 3.4449
H 3.7958 0.2057 -0.7958
O 0.9310 0.8293 -2.1771
C 1.8785 0.9195 -1.4354
C -0.5014 -1.9407 -0.9921
C 2.8377 -0.1923 -1.1222
S 2.1894 -1.1893 0.2623
C -1.3714 0.0756 0.2053
C -2.1145 -1.4541 2.4092
H -2.1516 1.7588 1.3237
C -1.5193 -2.0535 1.3084
C 1.2582 3.1077 -0.9072
H 0.2865 2.8296 -0.5062
H -1.3336 -3.1196 1.3167
H -1.0791 0.6633 -0.6549
C -1.9667 0.6949 1.3011
H -2.4118 -2.0242 3.2766
H 1.1552 3.3632 -1.9581
C -1.1457 -1.2983 0.1955
O 2.1826 2.0253 -0.7455
H -1.0691 -2.8083 -1.3349

Structure: COC(=O)CSSCc1ccc(F)cc1

17
C4H10OS2
H -0.1571 -1.7671 1.1196
H 1.8320 -0.0362 3.5553
H -1.2001 1.0616 -3.8238
C 0.1834 -0.7615 0.8474
O 1.2831 -0.3769 1.6418
H -1.8830 2.4181 -2.8981
S -1.9524 0.4326 -1.6252
H 1.4057 -1.4774 -0.7719
H 0.5788 -1.2825 3.3684
S -0.7144 -1.1763 -1.7316
C 0.6262 -0.7350 -0.5965
C -1.2313 1.5468 -2.8529
H 0.1583 0.4343 3.1808
H -0.2347 1.8589 -2.5525
H 1.0227 0.2444 -0.8583
C 0.9371 -0.3141 3.0063
H -0.6543 -0.0698 0.9913

Structure: COCCSSC

29
C8H18OS2
H -2.9461 -0.3858 -1.8098
C -0.8451 0.3152 -0.1235
H 2.5844 -0.1349 2.5289
S -0.4828 1.0542 -1.7514
H 2.3638 2.4600 -2.1000
H -1.3721 1.0945 0.4344
H -2.4778 -2.2953 1.3748
H -2.3840 -0.6092 1.8903
H 1.4213 1.1896 2.2915
H -3.6641 -1.5964 -0.7444
H 1.3359 2.1989 0.1376
H 3.1599 1.5426 2.4014
C 2.3362 1.7985 -0.0701
C -1.6885 -0.9638 -0.1394
H -0.9142 -1.5883 1.7918
H 0.0115 -2.2699 -0.4790
C -3.0513 -0.6946 -0.7698
C -0.9752 -2.0760 -0.9011
H 3.0679 2.5601 0.2288
H -0.8467 -1.8128 -1.9508
H 0.1162 0.1339 0.3580
H -1.5597 -2.9959 -0.8513
C -1.8763 -1.3872 1.3176
H -3.5836 0.0911 -0.2301
C 2.4846 1.5294 -1.5475
S 1.3400 0.2894 -2.2201
O 2.5502 0.6101 0.6527
H 3.4743 1.1218 -1.7594
C 2.4214 0.8209 2.0397

Structure: COCCSSCC(C)(C)C